Enthalpies of homolysis, calculated (isolated molecules, 298.15 K, ±0.5 kcal/mol)

C=CS(=O)(=O)CCF:

| bond | radicals formed | enthalpy of homolysis (kcal/mol) |
| --- | --- | --- |
| C-S | C=C[S](=O)=O + [CH2]CF | 71.7 |
| C-S | [CH]=C (vinyl radical) + O=[S](=O)CCF | 80.6 |
| C-C | [CH2]S(=O)(=O)C=C + [CH2]F | 93.8 |
| C-H | C=CS(=O)(=O)C[CH]F + [H] (hydrogen atom) | 99.0 |
| C-H | C=CS(=O)(=O)[CH]CF + [H] (hydrogen atom) | 102.6 |
| C-H | [CH]=CS(=O)(=O)CCF + [H] (hydrogen atom) | 111.2 |
| C-F | [CH2]CS(=O)(=O)C=C + [F] (fluorine atom) | 111.2 |
| C-H | C=[C]S(=O)(=O)CCF + [H] (hydrogen atom) | 112.5 |

C=CS(=O)(=O)CCS:

| bond | radicals formed | enthalpy of homolysis (kcal/mol) |
| --- | --- | --- |
| C-S | C=C[S](=O)=O + [CH2]CS | 70.4 |
| C-S | [CH2]CS(=O)(=O)C=C + [SH] (sulfanyl radical) | 73.4 |
| C-S | [CH]=C (vinyl radical) + O=[S](=O)CCS | 79.7 |
| C-C | [CH2]S(=O)(=O)C=C + [CH2]S | 85.7 |
| S-H | C=CS(=O)(=O)CC[S] + [H] (hydrogen atom) | 87.4 |
| C-H | C=CS(=O)(=O)C[CH]S + [H] (hydrogen atom) | 91.4 |
| C-H | C=CS(=O)(=O)[CH]CS + [H] (hydrogen atom) | 98.8 |
| C-H | [CH]=CS(=O)(=O)CCS + [H] (hydrogen atom) | 111.2 |
| C-H | C=[C]S(=O)(=O)CCS + [H] (hydrogen atom) | 111.4 |

C=C(C)CCS(C)=O:

| bond | radicals formed | enthalpy of homolysis (kcal/mol) |
| --- | --- | --- |
| C-S | [CH2]CC(=C)C + C[S]=O | 54.5 |
| C-S | C=C(C)CC[S]=O + [CH3] (methyl radical) | 54.5 |
| C-C | [CH2]C(=C)C + [CH2]S(C)=O | 76.6 |
| C-H | C=C(C)[CH]CS(C)=O + [H] (hydrogen atom) | 85.9 |
| C-H | [CH2]C(=C)CCS(C)=O + [H] (hydrogen atom) | 88.2 |
| C-C | C=[C]C + [CH2]CS(C)=O | 96.9 |
| C-H | C=C(C)C[CH]S(C)=O + [H] (hydrogen atom) | 98.2 |
| C-C | C=[C]CCS(C)=O + [CH3] (methyl radical) | 99.6 |
| C-H | [CH2]S(=O)CCC(=C)C + [H] (hydrogen atom) | 101.3 |
| C-H | [CH]=C(C)CCS(C)=O + [H] (hydrogen atom) | 111.5 |

CC(=O)NCCS(C)=O:

| bond | radicals formed | enthalpy of homolysis (kcal/mol) |
| --- | --- | --- |
| C-S | CC(=O)NCC[S]=O + [CH3] (methyl radical) | 55.3 |
| C-S | [CH2]CNC(C)=O + C[S]=O | 57.2 |
| C-C | [CH2]NC(C)=O + [CH2]S(C)=O | 85.8 |
| C-C | [CH3] (methyl radical) + CS(=O)CCN[C]=O | 89.0 |
| C-H | CC(=O)N[CH]CS(C)=O + [H] (hydrogen atom) | 89.7 |
| C-N | CC([NH])=O + [CH2]CS(C)=O | 96.5 |
| C-H | [CH2]C(=O)NCCS(C)=O + [H] (hydrogen atom) | 98.5 |
| C-N | C[C]=O (acetyl radical) + CS(=O)CC[NH] | 98.6 |
| C-H | CC(=O)NC[CH]S(C)=O + [H] (hydrogen atom) | 99.3 |
| C-H | [CH2]S(=O)CCNC(C)=O + [H] (hydrogen atom) | 101.8 |
| N-H | CC(=O)[N]CCS(C)=O + [H] (hydrogen atom) | 110.1 |

CS(=O)CCC(F)F:

| bond | radicals formed | enthalpy of homolysis (kcal/mol) |
| --- | --- | --- |
| C-S | C[S]=O + [CH2]CC(F)F | 54.0 |
| C-S | [CH3] (methyl radical) + O=[S]CCC(F)F | 54.8 |
| C-C | [CH2]S(C)=O + [CH2]C(F)F | 91.9 |
| C-C | [CH2]CS(C)=O + F[CH]F | 94.1 |
| C-H | CS(=O)[CH]CC(F)F + [H] (hydrogen atom) | 98.4 |
| C-H | CS(=O)C[CH]C(F)F + [H] (hydrogen atom) | 99.9 |
| C-H | [CH2]S(=O)CCC(F)F + [H] (hydrogen atom) | 101.5 |
| C-H | CS(=O)CC[C](F)F + [H] (hydrogen atom) | 101.7 |
| C-F | CS(=O)CC[CH]F + [F] (fluorine atom) | 121.1 |

CS(=O)CCC1CCC1:

| bond | radicals formed | enthalpy of homolysis (kcal/mol) |
| --- | --- | --- |
| C-S | [CH3] (methyl radical) + O=[S]CCC1CCC1 | 54.3 |
| C-S | C[S]=O + [CH2]CC1CCC1 | 54.7 |
| C-C | [CH2]S(C)=O + [CH2]C1CCC1 | 89.1 |
| C-C | [CH2]CS(C)=O + [CH]1CCC1 | 89.2 |
| C-H | CS(=O)C[CH]C1CCC1 + [H] (hydrogen atom) | 97.1 |
| C-H | CS(=O)[CH]CC1CCC1 + [H] (hydrogen atom) | 98.0 |
| C-H | CS(=O)CC[C]1CCC1 + [H] (hydrogen atom) | 98.1 |
| C-H | CS(=O)CCC1C[CH]C1 + [H] (hydrogen atom) | 100.1 |
| C-H | CS(=O)CCC1[CH]CC1 + [H] (hydrogen atom) | 100.6 |
| C-H | [CH2]S(=O)CCC1CCC1 + [H] (hydrogen atom) | 101.2 |